A distorted molecule: computed positions (Å) and forces (eV/Å, ±0.009); atoms in the order of the SMILES, hydrogens last

**CC(=O)NC=C=CCc1ccc(C)cc1**

Energy above the relaxed shape: 0.665 eV

| atom | x (Å) | y (Å) | z (Å) | Fx (eV/Å) | Fy (eV/Å) | Fz (eV/Å) |
| --- | --- | --- | --- | --- | --- | --- |
| C1 | 1.977 | -4.661 | -1.859 | 1.829 | -0.508 | 0.822 |
| C2 | 1.193 | -4.579 | -0.592 | -0.540 | -2.140 | 2.897 |
| O3 | 1.116 | -5.513 | 0.251 | 0.378 | 1.513 | -2.152 |
| N4 | 0.572 | -3.406 | -0.309 | 0.959 | 1.200 | -2.640 |
| C5 | -0.203 | -3.191 | 0.790 | -0.585 | -0.991 | 1.719 |
| C6 | -0.832 | -2.096 | 1.090 | -1.195 | 3.087 | 0.196 |
| C7 | -1.422 | -0.898 | 1.328 | -0.183 | -3.011 | -1.545 |
| C8 | -0.781 | 0.198 | 2.067 | -1.524 | 1.496 | 1.387 |
| C9 | -0.626 | 1.448 | 1.252 | 2.317 | -0.809 | -2.303 |
| C10 | -1.537 | 2.458 | 1.177 | -1.045 | 0.299 | 0.648 |
| C11 | -1.386 | 3.537 | 0.312 | 1.172 | -0.693 | -0.677 |
| C12 | -0.290 | 3.600 | -0.570 | -1.328 | 0.562 | 1.186 |
| C13 | -0.077 | 4.789 | -1.436 | -1.459 | 1.563 | 0.719 |
| C14 | 0.624 | 2.574 | -0.509 | 1.436 | 0.363 | -1.322 |
| C15 | 0.487 | 1.507 | 0.313 | -1.977 | -0.259 | 2.379 |
| H16 | 1.639 | -5.514 | -2.435 | -0.195 | 0.070 | -0.201 |
| H17 | 3.047 | -4.936 | -1.529 | -1.534 | 0.631 | -0.650 |
| H18 | 1.965 | -3.730 | -2.424 | 0.076 | -0.226 | -0.080 |
| H19 | 0.680 | -2.654 | -1.002 | -0.273 | -0.569 | 0.756 |
| H20 | -0.273 | -4.048 | 1.461 | 0.131 | 0.106 | -0.290 |
| H21 | -2.454 | -0.762 | 0.919 | 0.956 | 0.048 | 0.468 |
| H22 | 0.154 | -0.112 | 2.475 | 0.644 | -0.235 | 0.304 |
| H23 | -1.475 | 0.473 | 2.913 | 0.748 | -0.337 | -0.459 |
| H24 | -2.413 | 2.386 | 1.825 | 0.142 | 0.255 | -0.138 |
| H25 | -2.108 | 4.303 | 0.301 | -0.757 | 0.801 | -0.014 |
| H26 | 0.504 | 4.583 | -2.283 | 0.884 | -0.400 | -1.150 |
| H27 | 0.400 | 5.633 | -0.896 | -0.116 | -0.554 | -0.133 |
| H28 | -1.049 | 5.206 | -1.796 | 0.651 | -0.404 | 0.255 |
| H29 | 1.504 | 2.670 | -1.155 | -0.248 | -0.266 | 0.180 |
| H30 | 1.207 | 0.732 | 0.374 | 0.640 | -0.589 | -0.163 |